One bond to hydrogen stretched or pressed, calculated positions (Å) and forces (eV/Å, ±0.009). Atoms in the order of the SMILES, hydrogens last

molecule                         bond     relaxed length (Å)  length (Å)  force on H, away from its neighbour (eV/Å)  energy above the relaxed shape (eV)
C#CC[C@H]1CC[C@H](Oc2ccccc2)CC1  C14–H30  1.08                1.00        3.88                                        0.15

## C#CC[C@H]1CC[C@H](Oc2ccccc2)CC1

atom  x (Å)  y (Å)  z (Å)  Fx (eV/Å)  Fy (eV/Å)  Fz (eV/Å)
C1    -0.93  2.88   -4.77  0.02       -0.03      0.01
C2    -0.46  1.83   -4.42  -0.01      0.02       0.00
C3    0.13   0.57   -3.96  -0.01      -0.01      -0.02
C4    0.58   0.61   -2.50  0.01       0.04       0.01
C5    -0.58  0.87   -1.56  0.01       -0.02      0.00
C6    -0.13  0.86   -0.10  0.00       0.01       0.00
C7    0.54   -0.46  0.24   -0.01      -0.01      0.01
O8    1.05   -0.46  1.58   0.00       -0.01      -0.02
C9    0.19   -0.66  2.61   -0.09      0.00       0.02
C10   -1.18  -0.90  2.48   0.00       0.00       -0.03
C11   -1.95  -1.12  3.62   -0.02      -0.01      0.01
C12   -1.38  -1.09  4.88   0.01       -0.01      0.04
C13   -0.02  -0.84  5.01   -0.08      -0.01      -0.03
C14   0.76   -0.63  3.88   -3.65      -0.66      -0.29
C15   1.72   -0.71  -0.67  0.02       -0.01      0.03
C16   1.28   -0.70  -2.13  -0.03      -0.03      -0.03
H17   -1.36  3.80   -5.09  0.00       0.01       0.00
H18   -0.60  -0.24  -4.09  0.01       0.00       0.00
H19   0.98   0.32   -4.60  0.00       0.01       0.01
H20   1.30   1.43   -2.39  -0.01      -0.01      0.00
H21   -1.06  1.82   -1.80  0.00       0.01       0.00
H22   -1.34  0.09   -1.71  0.00       0.00       0.00
H23   0.59   1.66   0.07   0.00       0.00       0.00
H24   -0.97  1.05   0.57   0.00       0.00       0.00
H25   -0.17  -1.28  0.13   0.01       0.01       0.01
H26   -1.65  -0.93  1.51   0.00       0.00       0.00
H27   -3.01  -1.31  3.51   0.02       0.01       0.00
H28   -1.99  -1.25  5.76   0.00       0.01       -0.02
H29   0.44   -0.81  5.98   0.00       0.01       -0.01
H30   1.74   -0.45  3.95   3.81       0.68       0.30
H31   2.19   -1.66  -0.41  0.00       0.02       -0.01
H32   2.47   0.08   -0.50  -0.01      -0.01      0.00
H33   2.15   -0.85  -2.78  0.01       0.00       0.00
H34   0.60   -1.53  -2.31  0.02       0.02       0.01